Conformers, calculated (gas phase, atoms numbered as in the SMILES, hydrogens last, machine-learned potential, ±0.004 eV)

**CC(C)C#CCN(C)[C@@]1(Br)CC[C@@H]1C(=O)O**

conformer: shape | relative energy (eV)
- 1: C5-C6-N7-C8 -63°; C6-N7-C9-Br10 65°; C12-C13-C14-O15 7°; C13-C14-O16-H34 179° | 0.000
- 2: C5-C6-N7-C8 -63°; C6-N7-C9-Br10 66°; C12-C13-C14-O15 6°; C13-C14-O16-H34 179° | 0.002
- 3: C5-C6-N7-C8 66°; C6-N7-C9-Br10 -66°; C12-C13-C14-O15 6°; C13-C14-O16-H34 178° | 0.004
- 4: C5-C6-N7-C8 64°; C6-N7-C9-Br10 -67°; C12-C13-C14-O15 -178°; C13-C14-O16-H34 -179° | 0.010
- 5: C5-C6-N7-C8 172°; C6-N7-C9-Br10 -59°; C12-C13-C14-O15 6°; C13-C14-O16-H34 179° | 0.070

**CC(C)C#CCN(C)[C@@]1(Br)CC[C@H]1C(=O)O**

- 1: C5-C6-N7-C8 -70°; C6-N7-C9-Br10 60°; C12-C13-C14-O15 14°; C13-C14-O16-H34 -176° | 0.000
- 2: C5-C6-N7-C8 63°; C6-N7-C9-Br10 -73°; C12-C13-C14-O15 18°; C13-C14-O16-H34 -179° | 0.029
- 3: C5-C6-N7-C8 65°; C6-N7-C9-Br10 -71°; C12-C13-C14-O15 -157°; C13-C14-O16-H34 177° | 0.048
- 4: C5-C6-N7-C8 -59°; C6-N7-C9-Br10 -83°; C12-C13-C14-O15 17°; C13-C14-O16-H34 -178° | 0.065
- 5: C5-C6-N7-C8 159°; C6-N7-C9-Br10 -69°; C12-C13-C14-O15 18°; C13-C14-O16-H34 -179° | 0.086